## Computed reaction thermochemistry (isolated molecules, 298.15 K, ±2 kJ/mol)

{"reaction": "CSC(C)(C)CC(C)C + C (methane) ⇌ CC (ethane) + CSC(C)CC(C)C", "type": "exchange of groups with methane", "reaction_enthalpy_kj_per_mol": 11.5, "delta_g_kj_per_mol": 4.9}
{"reaction": "CSC(C)(C)CC1CC1 + [H][H] (hydrogen) ⇌ CCCCC(C)(C)SC", "type": "opening of the three-membered ring with hydrogen", "reaction_enthalpy_kj_per_mol": -149.8, "delta_g_kj_per_mol": -118.7}
{"reaction": "CSC(C)(C)CCN + ClCl (chlorine) ⇌ CSC(C)(CCl)CCN + Cl (hydrogen chloride)", "type": "chlorination of a saturated carbon", "reaction_enthalpy_kj_per_mol": -118.2, "delta_g_kj_per_mol": -116.6}
{"reaction": "CSC(C)(C)CCO + C (methane) ⇌ CCCO (1-propanol) + CSC(C)C", "type": "exchange of groups with methane", "reaction_enthalpy_kj_per_mol": 18.9, "delta_g_kj_per_mol": 4.1}